Conformers (computed, isolated molecules, atoms numbered as in the SMILES, hydrogens last, ±0.4 kJ/mol)

**C[P@](CC#N)c1nncc(C(=O)O)n1**

conformer: shape, ΔE (kJ/mol)
- 1: C1-P2-C3-C4 -53°; C1-P2-C6-N7 -39°; C9-C10-C11-O12 -1°; C10-C11-O13-H21 0°; hydrogen bond O13-H···N14 2.06 Å, 0.00
- 2: C1-P2-C3-C4 -48°; C1-P2-C6-N7 -41°; C9-C10-C11-O12 -1°; C10-C11-O13-H21 -180°, 3.05
- 3: C1-P2-C3-C4 65°; C1-P2-C6-N7 128°; C9-C10-C11-O12 -1°; C10-C11-O13-H21 0°; hydrogen bond O13-H···N14 2.06 Å, 4.94
- 4: C1-P2-C3-C4 -48°; C1-P2-C6-N7 -39°; C9-C10-C11-O12 -178°; C10-C11-O13-H21 180°, 6.49

**NC(=O)[C@H]1CCC[C@@H](C2CC2)O1**

- 1: H13-N1-C2-O3 178°; N1-C2-C4-C5 -122°; C7-C8-C9-C10 -158°; C2 on C4 equatorial; C9 on C8 equatorial, 0.00
- 2: H13-N1-C2-O3 1°; N1-C2-C4-C5 -120°; C7-C8-C9-C10 85°; C2 on C4 equatorial; C9 on C8 equatorial, 2.52
- 3: H13-N1-C2-O3 0°; N1-C2-C4-C5 -121°; C7-C8-C9-C10 -26°; C2 on C4 equatorial; C9 on C8 equatorial, 6.49
- 4: H13-N1-C2-O3 -179°; N1-C2-C4-C5 -122°; C7-C8-C9-C10 -40°; C2 on C4 equatorial; C9 on C8 equatorial, 6.83
- 5: H13-N1-C2-O3 5°; N1-C2-C4-C5 -121°; C7-C8-C9-C10 -156°, 22.39

**Sc1ccc(Cc2ccccc2)nn1**

- 1: H15-S1-C2-C3 -180°; C4-C5-C6-C7 -64°; C5-C6-C7-C8 -66°, 0.00
- 2: H15-S1-C2-C3 179°; C4-C5-C6-C7 71°; C5-C6-C7-C8 -115°, 0.05
- 3: H15-S1-C2-C3 180°; C4-C5-C6-C7 -73°; C5-C6-C7-C8 -61°, 0.07
- 4: H15-S1-C2-C3 180°; C4-C5-C6-C7 53°; C5-C6-C7-C8 -111°, 0.17

**CS[C@H]1CC[C@@H]1[Si](C)(C)C**

- 1: C1-S2-C3-C4 73°; C5-C6-Si7-C8 -175°, 0.00
- 2: C1-S2-C3-C4 -60°; C5-C6-Si7-C8 -57°, 0.28
- 3: C1-S2-C3-C4 167°; C5-C6-Si7-C8 165°, 3.55